Acidities of C#Cc1cc(N)cc(OC)c1, calculated (isolated molecules, 298.15 K, machine-learned potential, ±2 kJ/mol)

ion formed	atom	deprotonation enthalpy (kJ/mol)
C#Cc1cc([NH-])cc(OC)c1	N	1511
[C-]#Cc1cc(N)cc(OC)c1	C	1555